# Calculated conformers (gas phase, atoms numbered as in the SMILES, hydrogens last, from a machine-learned potential, ±0.4 kJ/mol)

## OCC[C@H]1CC[C@H]1[C@H]1CO1

conformer	shape	relative energy (kJ/mol)
1	H11-O1-C2-C3 51°; O1-C2-C3-C4 64°; C2-C3-C4-C5 172°; C6-C7-C8-C9 -24°; hydrogen bond O1-H···O10 2.12 Å	0.0
2	H11-O1-C2-C3 -178°; O1-C2-C3-C4 61°; C2-C3-C4-C5 172°; C6-C7-C8-C9 -40°	2.7
3	H11-O1-C2-C3 -179°; O1-C2-C3-C4 63°; C2-C3-C4-C5 67°; C6-C7-C8-C9 -40°	3.6
4	H11-O1-C2-C3 -66°; O1-C2-C3-C4 -179°; C2-C3-C4-C5 -179°; C6-C7-C8-C9 -27°	4.5
5	H11-O1-C2-C3 63°; O1-C2-C3-C4 179°; C2-C3-C4-C5 68°; C6-C7-C8-C9 -41°	5.2

## OCC[C@H]1CC[C@H]1[C@@H]1CO1

conformer	shape	relative energy (kJ/mol)
1	H11-O1-C2-C3 46°; O1-C2-C3-C4 50°; C2-C3-C4-C5 172°; C6-C7-C8-C9 -114°; hydrogen bond O1-H···O10 1.94 Å	0.0
2	H11-O1-C2-C3 -72°; O1-C2-C3-C4 177°; C2-C3-C4-C5 -180°; C6-C7-C8-C9 -110°	10.5
3	H11-O1-C2-C3 77°; O1-C2-C3-C4 -64°; C2-C3-C4-C5 -178°; C6-C7-C8-C9 -107°	12.6
4	H11-O1-C2-C3 61°; O1-C2-C3-C4 62°; C2-C3-C4-C5 78°; C6-C7-C8-C9 -109°	14.3
5	H11-O1-C2-C3 179°; O1-C2-C3-C4 -64°; C2-C3-C4-C5 -180°; C6-C7-C8-C9 17°	16.0

## OCC[C@H]1CC[C@@H]1[C@H]1CO1

conformer	shape	relative energy (kJ/mol)
1	H11-O1-C2-C3 -86°; O1-C2-C3-C4 76°; C2-C3-C4-C5 -168°; C6-C7-C8-C9 108°; hydrogen bond O1-H···O10 1.86 Å	0.0
2	H11-O1-C2-C3 104°; O1-C2-C3-C4 -55°; C2-C3-C4-C5 -161°; C6-C7-C8-C9 107°; hydrogen bond O1-H···O10 2.09 Å	4.2
3	H11-O1-C2-C3 29°; O1-C2-C3-C4 -81°; C2-C3-C4-C5 -75°; C6-C7-C8-C9 112°; hydrogen bond O1-H···O10 1.99 Å	10.4
4	H11-O1-C2-C3 178°; O1-C2-C3-C4 -179°; C2-C3-C4-C5 69°; C6-C7-C8-C9 -131°	12.6
5	H11-O1-C2-C3 62°; O1-C2-C3-C4 178°; C2-C3-C4-C5 -175°; C6-C7-C8-C9 100°	14.0

## OCC[C@H]1CC[C@@H]1[C@@H]1CO1

conformer	shape	relative energy (kJ/mol)
1	H11-O1-C2-C3 87°; O1-C2-C3-C4 -59°; C2-C3-C4-C5 -167°; C6-C7-C8-C9 -71°; hydrogen bond O1-H···O10 1.96 Å	0.0
2	H11-O1-C2-C3 -81°; O1-C2-C3-C4 69°; C2-C3-C4-C5 -179°; C6-C7-C8-C9 -83°; hydrogen bond O1-H···O10 1.86 Å	2.2
3	H11-O1-C2-C3 66°; O1-C2-C3-C4 -60°; C2-C3-C4-C5 -168°; C6-C7-C8-C9 21°	8.5
4	H11-O1-C2-C3 169°; O1-C2-C3-C4 -62°; C2-C3-C4-C5 -172°; C6-C7-C8-C9 -98°	8.9
5	H11-O1-C2-C3 59°; O1-C2-C3-C4 178°; C2-C3-C4-C5 -174°; C6-C7-C8-C9 26°	11.5

## CSc1c(C(=O)CP(C)C)ccc2c1[C@H](Br)[C@H](NN)[C@H]1CCC[C@H]21

conformer	shape	relative energy (kJ/mol)
1	C1-S2-C3-C4 -73°; C3-C4-C5-O6 107°; C4-C5-C7-P8 159°; C5-C7-P8-C9 -42°; C15-C17-N18-N19 52°	0.0
2	C1-S2-C3-C4 -74°; C3-C4-C5-O6 103°; C4-C5-C7-P8 -88°; C5-C7-P8-C9 -78°; C15-C17-N18-N19 52°	1.6
3	C1-S2-C3-C4 47°; C3-C4-C5-O6 -132°; C4-C5-C7-P8 83°; C5-C7-P8-C9 179°; C15-C17-N18-N19 164°	7.3
4	C1-S2-C3-C4 -74°; C3-C4-C5-O6 107°; C4-C5-C7-P8 158°; C5-C7-P8-C9 -41°; C15-C17-N18-N19 53°	8.1
5	C1-S2-C3-C4 74°; C3-C4-C5-O6 -105°; C4-C5-C7-P8 145°; C5-C7-P8-C9 180°; C15-C17-N18-N19 64°	16.3

## CSc1c(C(=O)CP(C)C)ccc2c1[C@H](Br)[C@H](NN)[C@H]1CCC[C@@H]21

conformer	shape	relative energy (kJ/mol)
1	C1-S2-C3-C4 -66°; C3-C4-C5-O6 131°; C4-C5-C7-P8 -86°; C5-C7-P8-C9 64°; C15-C17-N18-N19 52°	0.0
2	C1-S2-C3-C4 -70°; C3-C4-C5-O6 130°; C4-C5-C7-P8 -83°; C5-C7-P8-C9 -36°; C15-C17-N18-N19 67°	8.9
3	C1-S2-C3-C4 86°; C3-C4-C5-O6 -66°; C4-C5-C7-P8 -84°; C5-C7-P8-C9 78°; C15-C17-N18-N19 68°	14.7
4	C1-S2-C3-C4 -78°; C3-C4-C5-O6 115°; C4-C5-C7-P8 -109°; C5-C7-P8-C9 -65°; C15-C17-N18-N19 161°	17.9
5	C1-S2-C3-C4 -72°; C3-C4-C5-O6 111°; C4-C5-C7-P8 -61°; C5-C7-P8-C9 -170°; C15-C17-N18-N19 -91°	18.7